A distorted molecule, computed positions (Å) and forces (eV/Å, ±0.009). Atoms in the order of the SMILES, hydrogens last

# C[C@@H](CO)OC(=O)CN

Energy above the relaxed shape: 1.418 eV

atom	x (Å)	y (Å)	z (Å)	Fx (eV/Å)	Fy (eV/Å)	Fz (eV/Å)
C1	0.557	-1.093	-1.909	6.284	1.557	6.662
C2	-0.516	-0.718	-0.950	-1.152	2.783	-1.876
C3	-1.482	-1.808	-0.748	0.243	-3.074	2.368
O4	-2.588	-1.516	0.086	-0.895	-0.311	-1.882
O5	-0.042	-0.227	0.310	-0.123	-2.477	0.624
C6	0.453	0.973	0.426	-0.776	2.558	-0.751
O7	0.434	1.775	-0.492	0.562	-0.296	0.510
C8	0.869	1.344	1.857	-0.482	-3.571	0.154
N9	1.397	2.608	2.059	-3.969	2.648	1.248
H10	1.348	-0.209	-1.951	-1.916	-1.625	-0.452
H11	1.236	-1.913	-1.389	-1.425	1.166	-1.120
H12	0.265	-1.418	-2.776	-1.736	-1.514	-4.825
H13	-1.045	0.139	-1.464	0.234	-0.622	0.810
H14	-1.904	-2.172	-1.700	0.385	0.280	0.385
H15	-0.923	-2.710	-0.208	-0.781	1.525	-1.399
H16	-2.319	-1.108	0.876	0.813	0.693	1.355
H17	0.008	1.089	2.548	0.731	0.626	-0.838
H18	1.592	0.565	2.133	0.104	0.093	0.022
H19	0.557	3.264	1.839	2.544	-0.908	0.395
H20	2.149	2.821	1.487	1.356	0.469	-1.393